Effects of one substituent (computed, gas phase, 298.15 K, from a machine-learned potential, ±2 kJ/mol):

**Bond dissociation enthalpy**

substituent	molecule	product	bond dissociation enthalpy (kJ/mol)
acetyl	CC(=O)c1cc(CN)ccn1	CC(=O)c1cc(CN)[c]cn1 + [H]	477
ethyl	CCc1cc(CN)ccn1	CCc1cc(CN)[c]cn1 + [H]	474
cyano	N#Cc1cc(CN)ccn1	N#Cc1cc(CN)[c]cn1 + [H]	476
acetoxy	CC(=O)Oc1cc(CN)ccn1	CC(=O)Oc1cc(CN)[c]cn1 + [H]	478
benzyl	NCc1ccnc(Cc2ccccc2)c1	NCc1[c]cnc(Cc2ccccc2)c1 + [H]	474
H	NCc1ccncc1	NCc1[c]cncc1 + [H]	473
cyclopropyl	NCc1ccnc(C2CC2)c1	NCc1[c]cnc(C2CC2)c1 + [H]	476
aminomethyl	NCc1ccnc(CN)c1	NCc1[c]cnc(CN)c1 + [H]	475

substituent	molecule	product	bond dissociation enthalpy (kJ/mol)
4-chlorophenyl	CCc1ccc(-c2ccc(Cl)cc2)o1	CCc1c[c]c(-c2ccc(Cl)cc2)o1 + [H]	500
dimethylamino	CCc1ccc(N(C)C)o1	CCc1c[c]c(N(C)C)o1 + [H]	503
difluoromethyl	CCc1ccc(C(F)F)o1	CCc1c[c]c(C(F)F)o1 + [H]	505
azido	CCc1ccc(N=[N+]=[N-])o1	CCc1c[c]c(N=[N+]=[N-])o1 + [H]	508
tert-butyl	CCc1ccc(C(C)(C)C)o1	CCc1c[c]c(C(C)(C)C)o1 + [H]	499
acetoxy	CCc1ccc(OC(C)=O)o1	CCc1c[c]c(OC(C)=O)o1 + [H]	506
nitro	CCc1ccc([N+](=O)[O-])o1	CCc1c[c]c([N+](=O)[O-])o1 + [H]	510
H	CCc1ccco1 (2-ethylfuran)	CCc1c[c]co1 + [H]	501

**Proton affinity**

substituent	molecule	product	proton affinity (kJ/mol)
methylthio	CSCC(N)(C#N)C(C)=O	CSCC(N)(C#[NH+])C(C)=O	805
H	CC(=O)C(C)(N)C#N	CC(=O)C(C)(N)C#[NH+]	802
ethynyl	C#CCC(N)(C#N)C(C)=O	C#CCC(N)(C#[NH+])C(C)=O	803
2-furyl	CC(=O)C(N)(C#N)Cc1ccco1	CC(=O)C(N)(C#[NH+])Cc1ccco1	800
benzyl	CC(=O)C(N)(C#N)CCc1ccccc1	CC(=O)C(N)(C#[NH+])CCc1ccccc1	833
methoxymethyl	COCCC(N)(C#N)C(C)=O	COCCC(N)(C#[NH+])C(C)=O	817